Tautomers (computed, gas phase, 298.15 K, ±1.5 kJ/mol):

tautomer A	tautomer B	ΔH (A to B) (kJ/mol)	ΔG (A to B) (kJ/mol)
C=C(O)CC(O)=CCN	CC(=O)CC(=O)CCN	-69	-74
C=C(O)C=C(O)CCN	CC(=O)CC(=O)CCN	-57	-63
CC(=O)C=C(O)CCN	CC(=O)CC(=O)CCN	10	10
CC(O)=CC(O)=CCN	CC(=O)CC(=O)CCN	-38	-43
CC(=O)CC(O)=CCO	CC(=O)CC(=O)CCO	-44	-40
C=C(O)CC(=O)CCO	CC(=O)CC(=O)CCO	-47	-46
C=C(O)CC(O)=CCO	CC(=O)CC(=O)CCO	-87	-85
C=C(O)C=C(O)CCO	CC(=O)CC(=O)CCO	-67	-67
CC(O)=CC(C)C	CC(=O)CC(C)C	-46	-48
C=C(O)CC(C)C	CC(=O)CC(C)C	-48	-51
C=C(O)CC(F)F	CC(=O)CC(F)F	-45	-47
CC(O)=CC(F)F	CC(=O)CC(F)F	-40	-43
CC(O)=CC=C(C)O	CC(=O)CCC(C)=O	-82	-84
C=C(O)CCC(=C)O	CC(=O)CCC(C)=O	-106	-110
C=C(O)CC=C(C)O	CC(=O)CCC(C)=O	-95	-99
CC(=O)CC=C(C)O	CC(=O)CCC(C)=O	-39	-42
CC(O)=CCN	CC(=O)CCN	-31	-35
C=C(O)CCN	CC(=O)CCN	-42	-47
C=C(O)COC(F)(F)F	CC(=O)COC(F)(F)F	-46	-48
CC(O)=COC(F)(F)F	CC(=O)COC(F)(F)F	-32	-34
C=C(O)CS	CC(=O)CS	-44	-48
CC(O)C=S	CC(=O)CS	-55	-59
CC(O)=CS	CC(=O)CS	-22	-25
CC(O)=CS(C)(=O)=O	CC(=O)CS(C)(=O)=O	-15	-17
C=C(O)CS(C)(=O)=O	CC(=O)CS(C)(=O)=O	-39	-42
CC(=O)C=[N+]([O-])O	CC(=O)C[N+](=O)[O-]	-14	-18
C=C(O)C[N+](=O)[O-]	CC(=O)C[N+](=O)[O-]	-39	-43
CC(O)=C=[N+]([O-])O	CC(=O)C[N+](=O)[O-]	-190	-188
C=C(O)C=[N+]([O-])O	CC(=O)C[N+](=O)[O-]	-63	-68
C=C(O)NC=C(O)CF	CC(=O)NCC(=O)CF	-129	-133
C=C(O)NCC(O)=CF	CC(=O)NCC(=O)CF	-147	-152
CC(O)=NCC(=O)CF	CC(=O)NCC(=O)CF	-58	-63
C=C(O)NCC(=O)CF	CC(=O)NCC(=O)CF	-103	-107
C=C(O)NCC(=O)CS	CC(=O)NCC(=O)CS	-104	-109
C=C(O)NCC(O)C=S	CC(=O)NCC(=O)CS	-158	-164
CC(O)=NC=C(O)CS	CC(=O)NCC(=O)CS	-67	-70
CC(O)=NCC(O)C=S	CC(=O)NCC(=O)CS	-104	-113